**Computed bonds broken and formed (gas phase, 298.15 K, bond dissociation enthalpies in kJ/mol, from a machine-learned potential, ±2 kJ/mol)**

CC(C)CC(=O)F + CCl -> C + CC(C)C(Cl)C(=O)F; broken H-C in CC(C)CC(=O)F 394, C-Cl in CCl 350; formed H-C in C 438, C-Cl in CC(C)C(Cl)C(=O)F 308; ΔH 744 - 746 = -2 kJ/mol

CN(C)c1conn1 + N -> Nc1conn1 + CNC; broken C-N in CN(C)c1conn1 438, N-H in N 449; formed C-N in Nc1conn1 466, N-H in CNC 393; ΔH 887 - 859 = 28 kJ/mol